# Reaction enthalpies from bond strengths (computed, isolated molecules, 298.15 K, bond dissociation enthalpies in kJ/mol, ±2 kJ/mol)

COc1ccc(CSSCc2cccs2)cc1 + ClCl → Cl + COc1ccc(CSSCc2sccc2Cl)cc1
Broken: H-C in COc1ccc(CSSCc2cccs2)cc1 484.1, Cl-Cl in ClCl 242.0
Formed: H-Cl in Cl 431.1, C-Cl in COc1ccc(CSSCc2sccc2Cl)cc1 413.7
ΔH = 726.1 - 844.8 = -118.7 kJ/mol

CN(C)c1cncn1C(=O)O + Br → O=C(O)Br + CN(C)c1cnc[nH]1
Broken: C-N in CN(C)c1cncn1C(=O)O 295.4, Br-H in Br 364.7
Formed: C-Br in O=C(O)Br 287.7, N-H in CN(C)c1cnc[nH]1 321.0
ΔH = 660.1 - 608.7 = 51.4 kJ/mol

ON=CC1(S)CC1 + C → CC1(S)CC1 + C=NO
Broken: C-C in ON=CC1(S)CC1 414.5, C-H in C 438.0
Formed: C-C in CC1(S)CC1 385.7, C-H in C=NO 440.4
ΔH = 852.5 - 826.1 = 26.4 kJ/mol

CC(=O)OC1C=C1 + CCl → CC1C=C1 + CC(=O)OCl
Broken: C-O in CC(=O)OC1C=C1 389.6, C-Cl in CCl 349.7
Formed: C-C in CC1C=C1 377.5, O-Cl in CC(=O)OCl 196.7
ΔH = 739.3 - 574.2 = 165.1 kJ/mol

CC#CC=NC(=O)CS(C)=O + CCl → CC#CC=NC + CS(=O)CC(=O)Cl
Broken: N-C in CC#CC=NC(=O)CS(C)=O 334.0, C-Cl in CCl 349.7
Formed: N-C in CC#CC=NC 318.2, C-Cl in CS(=O)CC(=O)Cl 345.2
ΔH = 683.7 - 663.4 = 20.3 kJ/mol